Computed proton affinities (gas phase, 298.15 K, machine-learned potential, ±0.02 eV)

CP(C)c1nnns1

ion formed: atom; proton affinity (eV)
C[PH+](C)c1nnns1: P; 9.082
CP(C)c1[nH+]nns1: N; 8.938
CP(C)c1n[nH+]ns1: N; 8.890
CP(C)c1nn[nH+]s1: N; 8.482

CP(C)c1nnon1

C[PH+](C)c1nnon1: P; 8.949
CP(C)c1non[nH+]1: N; 8.099
CP(C)c1nno[nH+]1: N; 8.037
CP(C)c1n[nH+]on1: N; 7.607

CP(C)n1cnc(F)n1

CP(C)n1c[nH+]c(F)n1: N; 9.192
C[PH+](C)n1cnc(F)n1: P; 8.928
CP(C)n1cnc(F)[nH+]1: N; 8.841

CP(C)n1cncn1

CP(C)n1c[nH+]cn1: N; 9.582
CP(C)n1cnc[nH+]1: N; 9.155
C[PH+](C)n1cncn1: P; 9.111